Bond lengths and angles (calculated, isolated molecules, atoms numbered as in the SMILES, hydrogens last)

**C#CCC(=O)OCC(N)=O**

bond: length (Å)
C1#C2: 1.204
C2-C3: 1.461
C3-C4: 1.515
C4=O5: 1.198
C4-O6: 1.348
O6-C7: 1.431
C7-C8: 1.518
C8-N9: 1.350
C8=O10: 1.214

angle: value (degrees)
C1-C2-C3: 178.7
C2-C3-C4: 111.2
C3-C4-O5: 124.9
C3-C4-O6: 110.0
O5-C4-O6: 125.0
C4-O6-C7: 116.4
O6-C7-C8: 112.4
C7-C8-N9: 116.1
C7-C8-O10: 119.4
N9-C8-O10: 124.5

**CC(=O)O[C@](N)(O)CCC#N**

bond: length (Å)
C1-C2: 1.494
C2=O3: 1.212
C2-O4: 1.339
O4-C5: 1.443
C5-N6: 1.434
C5-O7: 1.394
C5-C8: 1.517
C8-C9: 1.528
C9-C10: 1.465
C10#N11: 1.156

angle: value (degrees)
C1-C2-O3: 125.7
C1-C2-O4: 110.9
O3-C2-O4: 123.5
C2-O4-C5: 118.3
O4-C5-N6: 107.6
O4-C5-O7: 110.3
O4-C5-C8: 105.1
N6-C5-O7: 115.7
N6-C5-C8: 110.2
O7-C5-C8: 107.6
C5-C8-C9: 113.9
C8-C9-C10: 114.2
C9-C10-N11: 178.8

**N[C@]12CCCNCC[C@H]1C[C@@H]2C(=O)Nc1nn[nH]n1**

bond: length (Å)
N1-C2: 1.453
C2-C3: 1.529
C3-C4: 1.531
C4-C5: 1.526
C5-N6: 1.462
N6-C7: 1.456
C7-C8: 1.524
C8-C9: 1.514
C9-C10: 1.540
C10-C11: 1.535
C11-C12: 1.499
C12=O13: 1.216
C12-N14: 1.388
N14-C15: 1.376
C15:N16: 1.352
N16:N17: 1.313
N17:N18: 1.310
N18:N19: 1.326
C9-C2: 1.573
N19:C15: 1.328
C11-C2: 1.580

angle: value (degrees)
N1-C2-C3: 110.3
N1-C2-C9: 119.0
N1-C2-C11: 112.8
C3-C2-C9: 115.7
C3-C2-C11: 109.1
C9-C2-C11: 87.6
C2-C3-C4: 118.2
C3-C4-C5: 118.6
C4-C5-N6: 115.5
C5-N6-C7: 115.4
N6-C7-C8: 116.1
C7-C8-C9: 114.9
C8-C9-C10: 116.2
C8-C9-C2: 122.3

**N[C@]12CCCNCC[C@@H]1C[C@H]2C(=O)Nc1nn[nH]n1**

bond: length (Å)
N1-C2: 1.454
C2-C3: 1.527
C3-C4: 1.526
C4-C5: 1.524
C5-N6: 1.469
N6-C7: 1.464
C7-C8: 1.520
C8-C9: 1.513
C9-C10: 1.540
C10-C11: 1.537
C11-C12: 1.497
C12=O13: 1.213
C12-N14: 1.392
N14-C15: 1.371
C15:N16: 1.358
N16:N17: 1.307
N17:N18: 1.310
N18:N19: 1.333
C9-C2: 1.564
N19:C15: 1.327
C11-C2: 1.577

angle: value (degrees)
N1-C2-C3: 115.0
N1-C2-C9: 110.5
N1-C2-C11: 107.1
C3-C2-C9: 117.3
C3-C2-C11: 115.8
C9-C2-C11: 87.8
C2-C3-C4: 116.2
C3-C4-C5: 115.7
C4-C5-N6: 113.6
C5-N6-C7: 116.0
N6-C7-C8: 112.7
C7-C8-C9: 115.0
C8-C9-C10: 116.5
C8-C9-C2: 120.3